Conformers, computed (isolated molecules, atoms numbered as in the SMILES, hydrogens last, machine-learned potential, ±0.4 kJ/mol)

CC(=O)N[C@H]1SC[C@@H](S)[C@H]1S(C)(=O)=O:

conformer: shape, energy above the lowest (kJ/mol)
1: C1-C2-N4-C5 171°; C2-N4-C5-S6 144°; C7-C8-S9-H23 172°; C8-C10-S11-C12 -167°, 0.0
2: C1-C2-N4-C5 171°; C2-N4-C5-S6 143°; C7-C8-S9-H23 174°; C8-C10-S11-C12 -167°, 0.0
3: C1-C2-N4-C5 168°; C2-N4-C5-S6 143°; C7-C8-S9-H23 26°; C8-C10-S11-C12 -162°, 11.5
4: C1-C2-N4-C5 175°; C2-N4-C5-S6 68°; C7-C8-S9-H23 51°; C8-C10-S11-C12 -45°; hydrogen bond N4-H···O13 2.01 Å, 26.1
5: C1-C2-N4-C5 -166°; C2-N4-C5-S6 126°; C7-C8-S9-H23 -76°; C8-C10-S11-C12 87°, 28.1

CC(=O)N[C@H]1SC[C@@H](S)[C@@H]1S(C)(=O)=O:

1: C1-C2-N4-C5 178°; C2-N4-C5-S6 161°; C7-C8-S9-H23 39°; C8-C10-S11-C12 162°, 0.0
2: C1-C2-N4-C5 -179°; C2-N4-C5-S6 -66°; C7-C8-S9-H23 58°; C8-C10-S11-C12 79°, 1.5
3: C1-C2-N4-C5 -179°; C2-N4-C5-S6 163°; C7-C8-S9-H23 -70°; C8-C10-S11-C12 162°, 1.9
4: C1-C2-N4-C5 -176°; C2-N4-C5-S6 172°; C7-C8-S9-H23 -172°; C8-C10-S11-C12 164°, 3.6
5: C1-C2-N4-C5 169°; C2-N4-C5-S6 134°; C7-C8-S9-H23 173°; C8-C10-S11-C12 -71°, 9.0

CC(=O)N[C@H]1SC[C@]2(C#N)CCCC[C@H]12:

1: C1-C2-N4-C5 178°; C2-N4-C5-S6 163°; C7 on C8 axial; C9 on C8 equatorial; C5 on C15 equatorial, 0.0
2: C1-C2-N4-C5 176°; C2-N4-C5-S6 165°; C7 on C8 axial; C9 on C8 equatorial; C5 on C15 equatorial, 0.1
3: C1-C2-N4-C5 -177°; C2-N4-C5-S6 132°; C7 on C8 equatorial; C9 on C8 axial; C5 on C15 axial, 2.1
4: C1-C2-N4-C5 172°; C2-N4-C5-S6 -58°; C7 on C8 equatorial; C9 on C8 axial; C5 on C15 axial, 12.2
5: C1-C2-N4-C5 14°; C2-N4-C5-S6 89°; C7 on C8 equatorial; C9 on C8 axial; C5 on C15 axial, 14.7

CC(=O)N[C@H]1SC[C@]2(C#N)CCCC[C@@H]12:

1: C1-C2-N4-C5 -179°; C2-N4-C5-S6 142°; C7 on C8 equatorial; C9 on C8 axial; C5 on C15 equatorial, 0.0
2: C1-C2-N4-C5 13°; C2-N4-C5-S6 92°; C7 on C8 equatorial; C9 on C8 axial; C5 on C15 equatorial, 20.9
3: C1-C2-N4-C5 7°; C2-N4-C5-S6 110°; C7 on C8 equatorial; C9 on C8 axial; C5 on C15 equatorial, 21.0
4: C1-C2-N4-C5 -1°; C2-N4-C5-S6 126°; C7 on C8 equatorial; C9 on C8 axial; C5 on C15 equatorial, 21.2

CC(=O)N[C@H]1SC[C@@]2(C#N)CCCC[C@H]12:

1: C1-C2-N4-C5 -175°; C2-N4-C5-S6 138°; C7 on C8 equatorial; C9 on C8 axial; C5 on C15 equatorial, 0.0
2: C1-C2-N4-C5 14°; C2-N4-C5-S6 86°; C7 on C8 equatorial; C9 on C8 axial; C5 on C15 equatorial, 6.3
3: C1-C2-N4-C5 13°; C2-N4-C5-S6 93°; C7 on C8 equatorial; C9 on C8 axial; C5 on C15 equatorial, 6.3

CC(=O)N[C@H]1SC[C@@]2(C#N)CCCC[C@@H]12:

1: C1-C2-N4-C5 -179°; C2-N4-C5-S6 167°; C7 on C8 axial; C9 on C8 equatorial; C5 on C15 equatorial, 0.0
2: C1-C2-N4-C5 -172°; C2-N4-C5-S6 141°; C7 on C8 equatorial; C9 on C8 axial; C5 on C15 axial, 0.2
3: C1-C2-N4-C5 15°; C2-N4-C5-S6 93°; C7 on C8 axial; C9 on C8 equatorial; C5 on C15 equatorial, 6.8
4: C1-C2-N4-C5 -6°; C2-N4-C5-S6 136°; C7 on C8 equatorial; C9 on C8 axial; C5 on C15 axial, 13.9